Calculated positions (Å) and forces (eV/Å, ±0.009), distorted molecules. Atoms in the order of the SMILES, hydrogens last

# CSCBOC(F)(F)F

Energy above the relaxed shape: 0.271 eV

atom  x (Å)   y (Å)   z (Å)   Fx (eV/Å)  Fy (eV/Å)  Fz (eV/Å)
C1    0.218   1.966   -0.896  -0.540     0.584      -0.243
S2    -1.424  1.212   -0.738  0.236      -0.068     0.009
C3    -1.091  -0.498  -1.356  3.624      0.977      1.210
B4    -0.700  -0.993  0.084   1.292      1.204      -1.586
O5    0.661   -0.883  0.421   -0.020     -0.227     0.882
C6    1.052   -1.081  1.722   -1.587     -1.182     -0.428
F7    0.667   -2.305  2.165   0.256      0.385      -0.395
F8    0.497   -0.222  2.560   0.045      0.519      -0.059
F9    2.344   -1.015  1.820   0.767      0.256      -0.147
H10   0.135   2.971   -0.455  -0.029     -0.347     -0.286
H11   0.489   2.035   -1.953  -0.025     0.050      0.218
H12   0.965   1.428   -0.350  0.313      -0.424     0.263
H13   -1.955  -0.837  -1.768  -2.367     -1.022     -1.200
H14   -0.239  -0.457  -2.079  -0.854     -0.036     0.427
H15   -1.480  -1.282  0.835   -1.112     -0.667     1.335

# CC(=C=O)c1ccncc1

Energy above the relaxed shape: 1.006 eV

atom  x (Å)   y (Å)   z (Å)   Fx (eV/Å)  Fy (eV/Å)  Fz (eV/Å)
C1    1.196   -0.996  -1.876  -0.588     -1.392     -3.380
C2    -0.108  -0.539  -1.271  -0.042     -0.086     -0.212
C3    -1.219  -0.691  -1.970  -0.122     -0.038     -0.126
O4    -2.193  -0.828  -2.588  0.111      0.023      0.081
C5    -0.180  0.059   0.063   0.019      -0.003     0.017
C6    0.973   0.224   0.829   0.019      0.002      0.005
C7    0.874   0.790   2.095   -0.001     0.005      0.016
N8    -0.267  1.198   2.648   -0.007     0.003      0.009
C9    -1.371  1.037   1.907   0.024      -0.014     -0.026
C10   -1.383  0.487   0.638   0.002      -0.010     -0.009
H11   1.657   -1.766  -1.258  -0.042     -0.156     -0.253
H12   0.995   -1.535  -3.168  0.660      1.734      4.166
H13   1.893   -0.163  -1.964  -0.040     -0.076     -0.285
H14   1.941   -0.080  0.458   0.019      -0.004     -0.001
H15   1.766   0.920   2.695   -0.003     0.000      -0.009
H16   -2.298  1.368   2.359   -0.009     0.008      0.006
H17   -2.321  0.392   0.107   -0.001     0.002      0.001

# CC(=O)C/C=C/S(C)(=O)=O

Energy above the relaxed shape: 1.468 eV

atom  x (Å)   y (Å)   z (Å)   Fx (eV/Å)  Fy (eV/Å)  Fz (eV/Å)
C1    2.440   0.961   2.621   1.103      -1.544     -0.210
C2    1.262   0.420   1.838   2.807      3.309      -1.568
O3    0.484   -0.311  2.279   -3.229     -3.333     2.124
C4    1.101   0.956   0.435   -0.293     3.019      0.367
C5    -0.239  0.750   -0.175  5.641      -3.120     -2.754
C6    -0.293  -0.015  -1.261  0.133      -1.661     -2.133
S7    -1.891  -0.391  -1.949  -1.218     3.626      7.405
C8    -2.112  -2.034  -1.614  -1.829     -1.533     0.018
O9    -1.861  -0.197  -3.279  0.597      0.514      -7.875
O10   -2.851  0.470   -1.226  1.248      -2.086     -0.379
H11   3.373   0.838   2.045   -0.385     0.255      0.036
H12   2.357   1.970   2.921   -0.353     1.240      -0.099
H13   2.592   0.398   3.536   -0.254     -0.275     0.057
H14   1.196   2.084   0.506   0.267      -0.930     0.203
H15   1.931   0.680   -0.189  0.218      -0.426     -0.398
H16   -1.084  0.929   0.264   -4.553     1.654      2.629
H17   0.529   -0.533  -1.918  -1.213     1.395      1.691
H18   -3.139  -2.298  -1.994  1.114      0.199      0.092
H19   -2.164  -2.121  -0.555  0.194      -0.337     0.880
H20   -1.337  -2.653  -2.050  0.006      0.030      -0.089

# C=C/C=C\C(=O)CO

Energy above the relaxed shape: 0.962 eV

atom  x (Å)   y (Å)   z (Å)   Fx (eV/Å)  Fy (eV/Å)  Fz (eV/Å)
C1    3.010   0.330   -1.341  0.483      1.909      2.712
C2    1.844   0.262   -0.638  3.042      1.158      -0.719
C3    0.759   -0.465  -1.064  -2.018     -2.507     -3.025
C4    -0.491  -0.576  -0.563  -0.006     1.249      1.582
C5    -0.971  0.164   0.742   -0.085     -4.574     -5.364
O6    -0.226  0.807   1.364   1.738      2.720      2.780
C7    -2.351  -0.218  1.078   -2.050     2.913      1.430
O8    -2.694  0.546   2.270   1.058      0.108      0.022
H9    3.858   1.003   -0.922  -1.551     -1.376     -0.998
H10   3.160   -0.208  -2.223  0.294      -0.715     -1.226
H11   1.761   0.857   0.209   -0.139     0.809      1.471
H12   0.954   -1.005  -2.062  -0.409     0.563      1.562
H13   -1.218  -1.201  -1.047  -0.180     -0.133     -0.230
H14   -2.464  -1.268  1.286   0.177      -0.508     -0.102
H15   -3.089  0.091   0.250   1.201      -0.536     1.035
H16   -1.853  1.008   2.595   -1.554     -1.083     -0.931